## Conformers, calculated (isolated molecules, atoms numbered as in the SMILES, hydrogens last, machine-learned potential, ±0.1 kcal/mol)

### CC[C@@H]1CCC[C@H](NC(C)=O)O1

conformer,shape,ΔE (kcal/mol)
1,C1-C2-C3-C4 -176°; C6-C7-N8-C9 83°; C7-N8-C9-C10 176°; C2 on C3 equatorial; N8 on C7 equatorial,0.00
2,C1-C2-C3-C4 -64°; C6-C7-N8-C9 80°; C7-N8-C9-C10 176°; C2 on C3 equatorial; N8 on C7 equatorial,0.51
3,C1-C2-C3-C4 -65°; C6-C7-N8-C9 168°; C7-N8-C9-C10 -16°; C2 on C3 equatorial; N8 on C7 equatorial,0.66
4,C1-C2-C3-C4 62°; C6-C7-N8-C9 82°; C7-N8-C9-C10 176°; C2 on C3 equatorial; N8 on C7 equatorial,0.89

### CC[C@@H]1CCC[C@H](OC)O1

conformer,shape,ΔE (kcal/mol)
1,C1-C2-C3-C4 -177°; C6-C7-O8-C9 175°; C2 on C3 equatorial; O8 on C7 equatorial,0.00
2,C1-C2-C3-C4 -64°; C6-C7-O8-C9 175°; C2 on C3 equatorial; O8 on C7 equatorial,0.62
3,C1-C2-C3-C4 62°; C6-C7-O8-C9 174°; C2 on C3 equatorial; O8 on C7 equatorial,0.90
4,C1-C2-C3-C4 -176°; C6-C7-O8-C9 -60°; C2 on C3 equatorial; O8 on C7 equatorial,2.45
5,C1-C2-C3-C4 -64°; C6-C7-O8-C9 -60°; C2 on C3 equatorial; O8 on C7 equatorial,3.03

### CC[C@@H]1CCC[C@@H]([N+](=O)[O-])O1

conformer,shape,ΔE (kcal/mol)
1,C1-C2-C3-C4 -176°; C6-C7-N8-O9 123°; C2 on C3 equatorial; N8 on C7 axial,0.00
2,C1-C2-C3-C4 -65°; C6-C7-N8-O9 122°; C2 on C3 equatorial; N8 on C7 axial,0.42
3,C1-C2-C3-C4 61°; C6-C7-N8-O9 -59°; C2 on C3 equatorial; N8 on C7 axial,0.81
4,C1-C2-C3-C4 -174°; C6-C7-N8-O9 104°,2.84
5,C1-C2-C3-C4 -61°; C6-C7-N8-O9 104°,3.35

### CC[C@@H]1CCC[C@H]([N+](=O)[O-])O1

conformer,shape,ΔE (kcal/mol)
1,C1-C2-C3-C4 -176°; C6-C7-N8-O9 79°; C2 on C3 equatorial; N8 on C7 equatorial,0.00
2,C1-C2-C3-C4 -64°; C6-C7-N8-O9 81°; C2 on C3 equatorial; N8 on C7 equatorial,0.59
3,C1-C2-C3-C4 62°; C6-C7-N8-O9 84°; C2 on C3 equatorial; N8 on C7 equatorial,0.74
4,C1-C2-C3-C4 55°; C6-C7-N8-O9 -112°,2.15
5,C1-C2-C3-C4 178°; C6-C7-N8-O9 77°,5.67

### CN(C)[C@@H]1CCC[C@@H](Br)O1

conformer,shape,ΔE (kcal/mol)
1,C1-N2-C4-C5 -169°; N2 on C4 equatorial; Br9 on C8 axial,0.00
2,C1-N2-C4-C5 -176°; N2 on C4 equatorial; Br9 on C8 axial,2.97
3,C1-N2-C4-C5 68°,4.05
4,C1-N2-C4-C5 -178°,6.07